## Bond strengths, computed (isolated molecules, 298.15 K, ±2 kJ/mol)

### CS(=O)(=O)c1ccc(N)cn1

bond: radicals formed, bond dissociation enthalpy (kJ/mol)
C-H: CS(=O)(=O)c1[c]cc(N)cn1 + hydrogen atom ([H]), 483.3
C-H: CS(=O)(=O)c1c[c]c(N)cn1 + hydrogen atom ([H]), 473.3
C-H: CS(=O)(=O)c1ccc(N)[c]n1 + hydrogen atom ([H]), 450.3
C-N: CS(=O)(=O)c1cc[c]cn1 + amino radical ([NH2]), 445.2
C-H: [CH2]S(=O)(=O)c1ccc(N)cn1 + hydrogen atom ([H]), 437.8
N-H: CS(=O)(=O)c1ccc([NH])cn1 + hydrogen atom ([H]), 392.0
C-S: C[S](=O)=O + Nc1cc[c]nc1, 330.8
C-S: methyl radical ([CH3]) + Nc1ccc([S](=O)=O)nc1, 304.2

### C=Cc1ccno1

C-C: vinyl radical ([CH]=C) + [c]1ccno1, 520.9
C-H: C=Cc1[c]cno1 + hydrogen atom ([H]), 507.9
C-H: C=Cc1c[c]no1 + hydrogen atom ([H]), 489.4
C-H: [CH]=Cc1ccno1 + hydrogen atom ([H]), 471.6
C-H: C=[C]c1ccno1 + hydrogen atom ([H]), 442.8

### C#Cc1oc(-c2ccccc2)cc1N

C-C: [C]#C + Nc1[c]oc(-c2ccccc2)c1, 610.5
C-C: C#Cc1o[c]cc1N + phenyl radical ([c]1ccccc1), 534.3
C-H: C#Cc1oc(-c2ccccc2)[c]c1N + hydrogen atom ([H]), 501.4
C-H: C#Cc1oc(-c2[c]cccc2)cc1N + hydrogen atom ([H]), 476.9
C-H: C#Cc1oc(-c2cc[c]cc2)cc1N + hydrogen atom ([H]), 473.0
C-H: C#Cc1oc(-c2c[c]ccc2)cc1N + hydrogen atom ([H]), 471.6
C-H: [C]#Cc1oc(-c2ccccc2)cc1N + hydrogen atom ([H]), 471.2
C-N: C#Cc1[c]cc(-c2ccccc2)o1 + amino radical ([NH2]), 461.8
N-H: C#Cc1oc(-c2ccccc2)cc1[NH] + hydrogen atom ([H]), 362.2